## Effects of one substituent, calculated (gas phase, 298.15 K, machine-learned potential, ±2 kJ/mol)

### Bond dissociation enthalpy

substituent: molecule | product | bond dissociation enthalpy (kJ/mol)
methylthio: CSCC(C)C | [CH2]C(C)CSC + [H] | 426
cyclopropyl: CC(C)CC1CC1 | [CH2]C(C)CC1CC1 + [H] | 426
ethynyl: C#CCC(C)C | C#CCC([CH2])C + [H] | 426
cyano: CC(C)CC#N | [CH2]C(C)CC#N + [H] | 428
chloro: CC(C)CCl | [CH2]C(C)CCl + [H] | 427
H: isobutane (CC(C)C) | [CH2]C(C)C + [H] | 426
acetamido: CC(=O)NCC(C)C | [CH2]C(C)CNC(C)=O + [H] | 426
fluoro: CC(C)CF | [CH2]C(C)CF + [H] | 425

### Deprotonation enthalpy

substituent: molecule | product | deprotonation enthalpy (kJ/mol)
tert-butyl: CC(=O)NC(O)C(=O)OCC(C)(C)C | CC(=O)NC([O-])C(=O)OCC(C)(C)C | 1479
carbamoyl: CC(=O)NC(O)C(=O)OCC(N)=O | CC(=O)NC([O-])C(=O)OCC(N)=O | 1419
methoxycarbonyl: COC(=O)COC(=O)C(O)NC(C)=O | COC(=O)COC(=O)C([O-])NC(C)=O | 1470
hydroxymethyl: CC(=O)NC(O)C(=O)OCCO | CC(=O)NC([O-])C(=O)OCCO | 1465
phenyl: CC(=O)NC(O)C(=O)OCc1ccccc1 | CC(=O)NC([O-])C(=O)OCc1ccccc1 | 1473
methyl: CCOC(=O)C(O)NC(C)=O | CCOC(=O)C([O-])NC(C)=O | 1482
chloro: CC(=O)NC(O)C(=O)OCCl | CC(=O)NC([O-])C(=O)OCCl | 1459
acetyl: CC(=O)COC(=O)C(O)NC(C)=O | CC(=O)COC(=O)C([O-])NC(C)=O | 1452